## Conformers, calculated (isolated molecules, atoms numbered as in the SMILES, hydrogens last, from a machine-learned potential, ±0.004 eV)

### CC(C)C[C@H](N)C(=O)NCc1ccccc1

| conformer | shape | ΔE (eV) |
| --- | --- | --- |
| 1 | C1-C2-C4-C5 -180°; C2-C4-C5-N6 -65°; C4-C5-N6-H27 45°; C4-C5-C7-O8 -75°; C5-C7-N9-C10 -172° | 0.000 |
| 2 | C1-C2-C4-C5 60°; C2-C4-C5-N6 174°; C4-C5-N6-H27 164°; C4-C5-C7-O8 -87°; C5-C7-N9-C10 -169° | 0.032 |
| 3 | C1-C2-C4-C5 55°; C2-C4-C5-N6 -175°; C4-C5-N6-H27 -16°; C4-C5-C7-O8 -62°; C5-C7-N9-C10 176°; hydrogen bond N9-H···N6 2.11 Å | 0.069 |
| 4 | C1-C2-C4-C5 65°; C2-C4-C5-N6 -161°; C4-C5-N6-H27 73°; C4-C5-C7-O8 -34°; C5-C7-N9-C10 -179°; hydrogen bond N9-H···N6 2.12 Å | 0.073 |
| 5 | C1-C2-C4-C5 91°; C2-C4-C5-N6 63°; C4-C5-N6-H27 39°; C4-C5-C7-O8 -71°; C5-C7-N9-C10 -176° | 0.080 |

### CC(C)CNC(=O)[C@H](CCN)C(=O)O

| conformer | shape | ΔE (eV) |
| --- | --- | --- |
| 1 | C1-C2-C4-N5 63°; C2-C4-N5-C6 -102°; C4-N5-C6-O7 -3°; N5-C6-C8-C9 120°; C6-C8-C9-C10 126°; hydrogen bond N5-H···O13 1.85 Å; hydrogen bond O14-H···N11 1.74 Å | 0.000 |
| 2 | C1-C2-C4-N5 -174°; C2-C4-N5-C6 89°; C4-N5-C6-O7 1°; N5-C6-C8-C9 -106°; C6-C8-C9-C10 64°; hydrogen bond O14-H···O7 1.74 Å | 0.114 |
| 3 | C1-C2-C4-N5 -62°; C2-C4-N5-C6 -81°; C4-N5-C6-O7 -5°; N5-C6-C8-C9 84°; C6-C8-C9-C10 67°; hydrogen bond N5-H···O13 1.99 Å | 0.118 |
| 4 | C1-C2-C4-N5 -177°; C2-C4-N5-C6 -104°; C4-N5-C6-O7 -3°; N5-C6-C8-C9 81°; C6-C8-C9-C10 52° | 0.158 |
| 5 | C1-C2-C4-N5 63°; C2-C4-N5-C6 98°; C4-N5-C6-O7 8°; N5-C6-C8-C9 -171°; C6-C8-C9-C10 73°; hydrogen bond N5-H···O13 2.27 Å | 0.168 |

### CC(C)CNC(=O)[C@H](CO)C(C)(C)C

| conformer | shape | ΔE (eV) |
| --- | --- | --- |
| 1 | C1-C2-C4-N5 60°; C2-C4-N5-C6 -104°; C4-N5-C6-O7 -1°; N5-C6-C8-C9 -142°; C6-C8-C9-O10 -68°; hydrogen bond O10-H···O7 1.97 Å | 0.000 |
| 2 | C1-C2-C4-N5 -62°; C2-C4-N5-C6 -102°; C4-N5-C6-O7 1°; N5-C6-C8-C9 -137°; C6-C8-C9-O10 -67°; hydrogen bond O10-H···O7 1.97 Å | 0.006 |
| 3 | C1-C2-C4-N5 62°; C2-C4-N5-C6 -103°; C4-N5-C6-O7 2°; N5-C6-C8-C9 -142°; C6-C8-C9-O10 -68°; hydrogen bond O10-H···O7 1.97 Å | 0.007 |
| 4 | C1-C2-C4-N5 63°; C2-C4-N5-C6 80°; C4-N5-C6-O7 -2°; N5-C6-C8-C9 -151°; C6-C8-C9-O10 50°; hydrogen bond O10-H···O7 2.14 Å | 0.010 |
| 5 | C1-C2-C4-N5 172°; C2-C4-N5-C6 154°; C4-N5-C6-O7 -3°; N5-C6-C8-C9 -137°; C6-C8-C9-O10 -68°; hydrogen bond O10-H···O7 1.97 Å | 0.031 |

### CC(C)CNC(=O)[C@H](Cc1ccccc1)C(=O)O

| conformer | shape | ΔE (eV) |
| --- | --- | --- |
| 1 | C1-C2-C4-N5 64°; C2-C4-N5-C6 -166°; C4-N5-C6-O7 -3°; N5-C6-C8-C9 -104°; C6-C8-C9-C10 61°; hydrogen bond O18-H···O7 1.73 Å | 0.000 |
| 2 | C1-C2-C4-N5 63°; C2-C4-N5-C6 105°; C4-N5-C6-O7 -5°; N5-C6-C8-C9 -100°; C6-C8-C9-C10 61°; hydrogen bond O18-H···O7 1.71 Å | 0.005 |
| 3 | C1-C2-C4-N5 -64°; C2-C4-N5-C6 159°; C4-N5-C6-O7 -9°; N5-C6-C8-C9 -92°; C6-C8-C9-C10 60°; hydrogen bond O18-H···O7 1.69 Å | 0.015 |
| 4 | C1-C2-C4-N5 176°; C2-C4-N5-C6 -82°; C4-N5-C6-O7 1°; N5-C6-C8-C9 115°; C6-C8-C9-C10 -65°; hydrogen bond N5-H···O17 1.92 Å | 0.050 |
| 5 | C1-C2-C4-N5 -63°; C2-C4-N5-C6 146°; C4-N5-C6-O7 2°; N5-C6-C8-C9 120°; C6-C8-C9-C10 -63°; hydrogen bond N5-H···O17 1.90 Å | 0.067 |

### CC(C)CNC(=O)[C@H](S)CO

| conformer | shape | ΔE (eV) |
| --- | --- | --- |
| 1 | C1-C2-C4-N5 177°; C2-C4-N5-C6 -82°; C4-N5-C6-O7 -6°; N5-C6-C8-S9 -45°; C6-C8-S9-H23 -72°; hydrogen bond O11-H···O7 2.14 Å | 0.000 |
| 2 | C1-C2-C4-N5 60°; C2-C4-N5-C6 -102°; C4-N5-C6-O7 -1°; N5-C6-C8-S9 -32°; C6-C8-S9-H23 -64°; hydrogen bond O11-H···O7 1.95 Å | 0.004 |
| 3 | C1-C2-C4-N5 60°; C2-C4-N5-C6 -100°; C4-N5-C6-O7 -5°; N5-C6-C8-S9 -37°; C6-C8-S9-H23 -72°; hydrogen bond O11-H···O7 2.21 Å | 0.006 |
| 4 | C1-C2-C4-N5 -63°; C2-C4-N5-C6 -101°; C4-N5-C6-O7 -2°; N5-C6-C8-S9 -32°; C6-C8-S9-H23 -65°; hydrogen bond O11-H···O7 1.96 Å | 0.007 |
| 5 | C1-C2-C4-N5 176°; C2-C4-N5-C6 -81°; C4-N5-C6-O7 -3°; N5-C6-C8-S9 -42°; C6-C8-S9-H23 159°; hydrogen bond O11-H···O7 2.00 Å | 0.040 |

### C[C@H](CC(=O)O)C(=O)NCC#N

| conformer | shape | ΔE (eV) |
| --- | --- | --- |
| 1 | C1-C2-C3-C4 166°; C2-C3-C4-O5 -9°; C3-C4-O6-H19 -179°; C1-C2-C7-O8 36°; C2-C7-N9-C10 -166°; hydrogen bond N9-H···O5 2.11 Å | 0.000 |
| 2 | C1-C2-C3-C4 175°; C2-C3-C4-O5 -1°; C3-C4-O6-H19 -180°; C1-C2-C7-O8 63°; C2-C7-N9-C10 -174° | 0.045 |
| 3 | C1-C2-C3-C4 -55°; C2-C3-C4-O5 -12°; C3-C4-O6-H19 178°; C1-C2-C7-O8 -128°; C2-C7-N9-C10 171°; hydrogen bond N9-H···O5 1.96 Å | 0.094 |
| 4 | C1-C2-C3-C4 -46°; C2-C3-C4-O5 -35°; C3-C4-O6-H19 177°; C1-C2-C7-O8 -98°; C2-C7-N9-C10 -172°; hydrogen bond N9-H···O5 1.89 Å | 0.114 |
| 5 | C1-C2-C3-C4 71°; C2-C3-C4-O5 13°; C3-C4-O6-H19 -178°; C1-C2-C7-O8 86°; C2-C7-N9-C10 169° | 0.124 |